**Bond lengths and angles, computed (gas phase, atoms numbered as in the SMILES, hydrogens last)**

C/N=C\Cc1ccco1:

bond,length (Å)
C1-N2,1.452
N2=C3,1.270
C3-C4,1.511
C4-C5,1.489
C5:C6,1.357
C6:C7,1.434
C7:C8,1.353
C8:O9,1.362
O9:C5,1.363

angle,value (degrees)
C1-N2-C3,119.9
N2-C3-C4,128.2
C3-C4-C5,111.1
C4-C5-C6,133.4
C4-C5-O9,116.4
C6-C5-O9,110.2
C5-C6-C7,106.3
C6-C7-C8,106.0
C7-C8-O9,110.6
C8-O9-C5,106.8

COc1cc(C(=O)Nc2nnc(B(O)OC(C)=O)s2)c[nH]1:

bond,length (Å)
C1-O2,1.420
O2-C3,1.343
C3:C4,1.370
C4:C5,1.438
C5-C6,1.463
C6=O7,1.219
C6-N8,1.377
N8-C9,1.375
C9:N10,1.310
N10:N11,1.360
N11:C12,1.310
C12-B13,1.554
B13-O14,1.342
B13-O15,1.396
O15-C16,1.350
C16-C17,1.494
C16=O18,1.209
C12:S19,1.735
C5:C20,1.372
C20:N21,1.367
N21:C3,1.366
S19:C9,1.714

angle,value (degrees)
C1-O2-C3,113.6
O2-C3-C4,133.7
O2-C3-N21,117.2
C4-C3-N21,109.2
C3-C4-C5,105.8
C4-C5-C6,129.8
C4-C5-C20,107.9
C6-C5-C20,122.2
C5-C6-O7,123.8
C5-C6-N8,115.3
O7-C6-N8,120.9
C6-N8-C9,124.3
N8-C9-N10,119.6
N8-C9-S19,125.0